Reaction energies, computed (isolated molecules, 298.15 K, from a machine-learned potential, ±0.04 eV):

reaction                                                                                                      type                                ΔH (eV)
NS(=O)(=O)CC(=O)Nc1ccn(C(F)F)c1 + methane, C ⇌ CCS(N)(=O)=O + O=CNc1ccn(C(F)F)c1                              exchange of groups with methane     0.313
NS(=O)(=O)CC(=O)Nc1ccn(C(F)F)c1 + chlorine, ClCl ⇌ NS(=O)(=O)CC(=O)Nc1cn(C(F)F)cc1Cl + hydrogen chloride, Cl  chlorination of the aromatic ring   -1.177
NS(=O)(=O)CCC(=NO)c1onnc1F + chlorine, ClCl ⇌ NS(=O)(=O)CC(Cl)C(=NO)c1onnc1F + hydrogen chloride, Cl          chlorination of a saturated carbon  -0.981
NS(=O)(=O)CCC(=NO)c1onnc1F + chlorine, ClCl ⇌ NS(=O)(=O)C(Cl)CC(=NO)c1onnc1F + hydrogen chloride, Cl          chlorination of a saturated carbon  -1.076